# Bond dissociation enthalpies (calculated, isolated molecules, 298.15 K, ±0.5 kcal/mol)

## C=Cc1ccc(C(=O)O)cn1

bond	radicals formed	bond dissociation enthalpy (kcal/mol)
C-H	C=Cc1c[c]c(C(=O)O)cn1 + [H]	113.5
C-C	[CH]=C + O=C(O)c1cc[c]nc1	113.2
C-H	C=Cc1[c]cc(C(=O)O)cn1 + [H]	113.1
C-H	[CH]=Cc1ccc(C(=O)O)cn1 + [H]	111.5
C-H	C=[C]c1ccc(C(=O)O)cn1 + [H]	110.9
O-H	C=Cc1ccc(C([O])=O)cn1 + [H]	110.3
C-O	C=Cc1ccc([C]=O)cn1 + [OH]	109.8
C-H	C=Cc1ccc(C(=O)O)[c]n1 + [H]	107.8
C-C	C=Cc1cc[c]cn1 + O=[C]O	107.4

## FC(F)(F)OCPC(F)(F)F

bond	radicals formed	bond dissociation enthalpy (kcal/mol)
C-F	[F] + F[C](F)OCPC(F)(F)F	128.3
C-F	F[C](F)PCOC(F)(F)F + [F]	120.4
C-O	F[C](F)F + [O]CPC(F)(F)F	98.8
C-H	FC(F)(F)O[CH]PC(F)(F)F + [H]	94.6
C-O	[O]C(F)(F)F + [CH2]PC(F)(F)F	90.0
P-H	FC(F)(F)OC[P]C(F)(F)F + [H]	82.1
C-P	FC(F)(F)OC[PH] + F[C](F)F	72.5
C-P	[CH2]OC(F)(F)F + FC(F)(F)[PH]	69.5

## CC(=NO)C(C)(C)C

bond	radicals formed	bond dissociation enthalpy (kcal/mol)
C-H	[CH2]C(C)(C)C(C)=NO + [H]	102.2
C-C	[CH3] + CC(C)(C)[C]=NO	95.9
C-C	C[C]=NO + C[C](C)C	92.3
C-H	[CH2]C(=NO)C(C)(C)C + [H]	90.7
O-H	CC(=N[O])C(C)(C)C + [H]	84.8
C-C	C[C](C)C(C)=NO + [CH3]	75.1
N-O	CC(=[N])C(C)(C)C + [OH]	61.6

## NCC1CC1c1ccc(C(F)(F)F)cc1

bond	radicals formed	bond dissociation enthalpy (kcal/mol)
C-F	NCC1CC1c1ccc([C](F)F)cc1 + [F]	119.9
C-H	NCC1CC1c1c[c]c(C(F)(F)F)cc1 + [H]	113.9
C-C	NCC1[CH]C1 + FC(F)(F)c1cc[c]cc1	113.7
C-H	NCC1CC1c1[c]cc(C(F)(F)F)cc1 + [H]	112.5
C-C	NCC1CC1c1cc[c]cc1 + F[C](F)F	111.3
C-H	NCC1[CH]C1c1ccc(C(F)(F)F)cc1 + [H]	108.8
C-H	NC[C]1CC1c1ccc(C(F)(F)F)cc1 + [H]	106.6
N-H	[NH]CC1CC1c1ccc(C(F)(F)F)cc1 + [H]	100.4
C-H	NCC1C[C]1c1ccc(C(F)(F)F)cc1 + [H]	97.6
C-C	[CH2]N + FC(F)(F)c1ccc(C2[CH]C2)cc1	91.3
C-H	N[CH]C1CC1c1ccc(C(F)(F)F)cc1 + [H]	91.1
C-N	[NH2] + [CH2]C1CC1c1ccc(C(F)(F)F)cc1	82.7

## NCc1cnco1

bond	radicals formed	bond dissociation enthalpy (kcal/mol)
C-H	NCc1[c]nco1 + [H]	119.1
C-H	NCc1cn[c]o1 + [H]	118.6
C-C	[CH2]N + [c]1cnco1	106.2
N-H	[NH]Cc1cnco1 + [H]	102.0
C-H	N[CH]c1cnco1 + [H]	79.9
C-N	[NH2] + [CH2]c1cnco1	71.4

## O=C1CCC(c2ccccc2)CC1CO

bond	radicals formed	bond dissociation enthalpy (kcal/mol)
C-H	O=C1CCC(c2cc[c]cc2)CC1CO + [H]	113.0
C-H	O=C1CCC(c2c[c]ccc2)CC1CO + [H]	112.6
C-H	O=C1CCC(c2[c]cccc2)CC1CO + [H]	112.2
O-H	[O]CC1CC(c2ccccc2)CCC1=O + [H]	107.2
C-C	O=C1CC[CH]CC1CO + [c]1ccccc1	102.0
C-H	O=C1CCC(c2ccccc2)[CH]C1CO + [H]	98.8
C-H	O=C1C[CH]C(c2ccccc2)CC1CO + [H]	98.8
C-O	[CH2]C1CC(c2ccccc2)CCC1=O + [OH]	96.7
C-H	O=C1CCC(c2ccccc2)CC1[CH]O + [H]	95.0
C-H	O=C1[CH]CC(c2ccccc2)CC1CO + [H]	92.2
C-H	O=C1CCC(c2ccccc2)C[C]1CO + [H]	89.8
C-H	O=C1CC[C](c2ccccc2)CC1CO + [H]	88.7
C-C	O=C1[CH]CC(c2ccccc2)CC1 + [CH2]O	80.5

## O=CC1CCCCC1S

bond	radicals formed	bond dissociation enthalpy (kcal/mol)
C-H	O=CC1C[CH]CCC1S + [H]	99.0
C-H	O=CC1[CH]CCCC1S + [H]	98.8
C-H	O=CC1CCC[CH]C1S + [H]	98.6
C-H	O=CC1CC[CH]CC1S + [H]	98.4
C-H	O=CC1CCCC[C]1S + [H]	92.6
C-H	O=[C]C1CCCCC1S + [H]	88.7
S-H	O=CC1CCCCC1[S] + [H]	87.3
C-H	O=C[C]1CCCCC1S + [H]	86.0
C-C	[CH]=O + SC1[CH]CCCC1	81.5
C-S	O=CC1[CH]CCCC1 + [SH]	74.3

## CC(=O)Nc1ccc2cccc(N)c2c1

bond	radicals formed	bond dissociation enthalpy (kcal/mol)
C-H	CC(=O)Nc1ccc2[c]ccc(N)c2c1 + [H]	113.9
C-H	CC(=O)Nc1ccc2cc[c]c(N)c2c1 + [H]	113.3
C-H	CC(=O)Nc1c[c]c2cccc(N)c2c1 + [H]	113.2
C-H	CC(=O)Nc1[c]cc2cccc(N)c2c1 + [H]	112.9
C-H	CC(=O)Nc1ccc2c[c]cc(N)c2c1 + [H]	112.6
C-H	CC(=O)Nc1[c]c2c(N)cccc2cc1 + [H]	111.3
C-N	CC([NH])=O + Nc1cccc2cc[c]cc12	110.8
C-N	CC(=O)Nc1ccc2ccc[c]c2c1 + [NH2]	104.9
C-H	[CH2]C(=O)Nc1ccc2cccc(N)c2c1 + [H]	97.7
N-H	CC(=O)[N]c1ccc2cccc(N)c2c1 + [H]	93.4
C-C	[CH3] + Nc1cccc2ccc(N[C]=O)cc12	88.0
N-H	CC(=O)Nc1ccc2cccc([NH])c2c1 + [H]	86.5
C-N	C[C]=O + [NH]c1ccc2cccc(N)c2c1	81.1